Vibrations, computed (isolated molecules, harmonic)

N[C@H](O)/C=C/C(=O)S, C4H7NO2S:

Frequencies (harmonic, cm-1): 40, 109, 124, 138, 224, 264, 299, 365, 374, 444, 467, 538, 606, 674, 809, 850, 875, 882, 927, 1006, 1053, 1090, 1159, 1201, 1268, 1313, 1331, 1413, 1439, 1653, 1695, 1744, 2713, 3006, 3170, 3207, 3506, 3605, 3832
Zero-point energy: 70.6 kcal/mol
Entropy at 298.15 K (vibrations below 60 cm^-1 counted as 60): 397.8 J/(mol K)
Rotational constants (GHz): 3.940, 0.730, 0.643

N[C@H](O)/C=C/C(=O)[SiH3], C4H9NO2Si:

Frequencies (harmonic, cm-1): 41, 60, 99, 120, 155, 204, 295, 349, 361, 371, 417, 470, 496, 588, 631, 689, 724, 837, 872, 918, 948, 959, 960, 1012, 1030, 1144, 1173, 1208, 1258, 1291, 1325, 1417, 1442, 1658, 1664, 1692, 2249, 2255, 2299, 3077, 3154, 3182, 3511, 3606, 3812
Zero-point energy: 80.1 kcal/mol
Entropy at 298.15 K (vibrations below 60 cm^-1 counted as 60): 419.5 J/(mol K)
Rotational constants (GHz): 3.128, 0.794, 0.655

N[C@H](O)/C=C\C(=O)[SiH3], C4H9NO2Si:

Frequencies (harmonic, cm-1): 27, 44, 107, 140, 186, 259, 290, 334, 375, 420, 461, 507, 571, 581, 632, 719, 784, 829, 887, 917, 954, 957, 967, 1001, 1067, 1079, 1129, 1185, 1250, 1333, 1391, 1407, 1466, 1622, 1673, 1681, 2256, 2270, 2288, 3048, 3157, 3179, 3502, 3591, 3735
Zero-point energy: 80.4 kcal/mol
Entropy at 298.15 K (vibrations below 60 cm^-1 counted as 60): 409.9 J/(mol K)
Rotational constants (GHz): 4.343, 0.794, 0.724